**Electron affinities of radicals, computed (gas phase, 298.15 K, ±0.018 eV)**

radical	anion	electron affinity (eV)
[O]CPCCF	[O-]CPCCF	2.179